Geometry and vibrations (computed, isolated molecules, Å, at the energy minimum):

NCOC(=O)[C@@H](O)S, C3H7NO3S

15
NCOC(=O)[C@@H](O)S
H 0.0519 2.2406 0.6662
C 0.5105 1.8340 -0.2318
O 1.5163 -0.2770 -0.6746
C -0.3792 -1.6999 0.5478
H 0.5183 -2.0170 1.0702
H 2.3018 1.7064 -0.8457
O -0.3800 -0.2292 0.5371
S -0.6663 2.2416 -1.5723
C 0.6103 0.3239 -0.1432
H -1.5914 -1.9152 2.1513
N -1.5358 -2.1933 1.1835
H -0.3332 -2.0261 -0.4868
O 1.7746 2.3805 -0.3972
H -2.3804 -1.9129 0.7083
H -0.0172 1.5434 -2.5128

Vibrational wavenumbers, cm⁻¹: 42, 82, 100, 156, 214, 248, 317, 326, 403, 407, 448, 491, 632, 746, 781, 802, 907, 934, 942, 986, 1119, 1203, 1228, 1261, 1299, 1331, 1391, 1420, 1462, 1518, 1682, 1771, 2694, 3100, 3119, 3162, 3543, 3635, 3741
Zero-point energy: 3.077 eV
Entropy at 298.15 K (vibrations below 60 cm^-1 counted as 60): 401.4 J/(mol K)
Rotational constants (GHz): 2.963, 0.957, 0.807

C[C@@H](CCN)CS(C)(=O)=O, C6H15NO2S

25
C[C@@H](CCN)CS(C)(=O)=O
H -0.1407 2.8413 -1.8524
H 0.2672 1.5030 1.5185
H -1.8661 2.8765 -2.3110
C 1.2037 -0.1879 2.2080
H -0.7576 1.7555 -3.1460
H 0.3752 -0.3932 2.8966
S -1.3901 1.0381 -0.9912
C 1.1352 -1.1928 1.0650
O -1.5816 1.7212 0.2621
C -0.1078 -1.0543 0.1815
H 2.1274 -0.3577 2.7615
N 1.2102 1.2009 1.7402
H -1.3199 -2.2329 -1.1692
H -0.9477 -0.7876 0.8308
H 0.3889 -2.6953 -1.1354
H 2.0334 -1.1113 0.4469
C -0.4516 -2.3602 -0.5243
H 1.5311 1.8057 2.4835
C 0.0845 0.0697 -0.8547
C -0.9820 2.2520 -2.2061
O -2.4496 0.2209 -1.5102
H 0.8724 0.7593 -0.5549
H -0.6722 -3.1419 0.2017
H 0.2996 -0.3352 -1.8442
H 1.1382 -2.1938 1.5032

Vibrational wavenumbers, cm⁻¹: 50, 59, 111, 146, 167, 203, 227, 259, 273, 291, 328, 356, 367, 391, 416, 500, 522, 537, 746, 774, 831, 863, 889, 919, 929, 973, 978, 987, 1009, 1086, 1123, 1130, 1140, 1175, 1212, 1235, 1247, 1299, 1332, 1352, 1359, 1367, 1393, 1403, 1416, 1431, 1461, 1464, 1468, 1486, 1506, 1509, 1513, 1682, 2983, 3020, 3026, 3032, 3057, 3062, 3072, 3079, 3105, 3124, 3126, 3168, 3174, 3482, 3578
Zero-point energy: 5.950 eV
Entropy at 298.15 K (vibrations below 60 cm^-1 counted as 60): 448.2 J/(mol K)
Rotational constants (GHz): 1.611, 0.835, 0.641

CSC[C@@H](/C=N/O)N(C(=O)c1cccc(Cl)c1C#N)c1nn[nH]n1, C13H12ClN7O2S

36
CSC[C@@H](/C=N/O)N(C(=O)c1cccc(Cl)c1C#N)c1nn[nH]n1
C 1.8814 0.3071 -1.5783
C 2.8974 0.9522 -2.2746
H -4.6510 -0.0707 3.4653
C -0.4760 -2.3126 1.5136
N -2.0530 3.0512 -2.1958
N 1.1569 0.2247 2.2686
C -0.7969 -3.6170 -0.9026
C -0.5019 0.0903 -0.8946
N 1.5969 2.3802 1.9218
N -3.2185 -0.5288 2.3742
C 0.6010 0.8430 -1.5743
N -0.4097 -0.0415 0.4824
H 2.4337 1.3179 3.4462
H -1.3766 -0.0819 3.1740
C -1.2590 -1.0460 1.1354
Cl 1.0544 4.1408 -3.7822
H 0.2252 -2.0956 2.3176
S 0.5106 -3.0189 0.1854
C 0.3239 2.0260 -2.2676
H 3.4249 2.6495 -3.4928
C 0.4840 0.7067 1.2305
H 2.0679 -0.6168 -1.0469
H -1.4497 -4.3006 -0.3635
O -3.6995 -0.0131 3.5773
N 1.8157 1.3089 2.6525
H -1.1880 -3.0569 1.8724
C 2.6431 2.1343 -2.9557
H -1.3661 -2.7930 -1.3256
H 3.8932 0.5335 -2.2874
H -2.0219 -1.2882 0.3998
C 1.3605 2.6682 -2.9482
C -1.9470 -0.4810 2.3391
H -0.3051 -4.1593 -1.7064
C -0.9908 2.5926 -2.2372
N 0.7307 2.0218 1.0118
O -1.3905 -0.4270 -1.5344

Vibrational wavenumbers, cm⁻¹: 19, 28, 32, 40, 51, 55, 66, 80, 95, 107, 130, 141, 156, 167, 177, 183, 204, 218, 243, 271, 303, 319, 329, 350, 361, 401, 414, 418, 425, 468, 495, 530, 563, 574, 581, 585, 617, 652, 719, 727, 737, 746, 770, 781, 788, 795, 818, 877, 925, 936, 949, 976, 985, 993, 1002, 1026, 1052, 1066, 1085, 1133, 1143, 1147, 1169, 1182, 1196, 1223, 1225, 1239, 1265, 1272, 1287, 1306, 1331, 1349, 1363, 1378, 1396, 1450, 1460, 1474, 1476, 1494, 1500, 1506, 1581, 1614, 1632, 1698, 1748, 2286, 3045, 3057, 3118, 3128, 3136, 3140, 3151, 3186, 3203, 3220, 3657, 3840
Zero-point energy: 6.944 eV
Entropy at 298.15 K (vibrations below 60 cm^-1 counted as 60): 679.2 J/(mol K)
Rotational constants (GHz): 0.302, 0.143, 0.135

O=C1OC[C@@H](B(O)O)[C@H]1CCl, C5H8BClO4

19
O=C1OC[C@@H](B(O)O)[C@H]1CCl
B 0.8120 -0.8395 -1.0892
O -2.7384 0.6930 0.6664
O 1.4780 -0.0639 -1.9865
C -0.1559 -1.4955 1.2412
H -0.0692 1.2020 1.6777
H 1.5890 -0.2677 0.8741
C 0.6024 -0.4355 0.4369
C -1.6811 0.1507 0.8143
O 0.3312 -2.0394 -1.5074
H 1.7848 0.7755 -1.6311
H -1.0565 2.6630 -0.0153
H -0.5610 1.5647 -1.3127
Cl 1.2652 2.7211 -0.3932
O -1.5513 -1.1520 1.1197
H 0.5223 -2.1984 -2.4348
H 0.1043 -1.4694 2.3000
C -0.3328 1.9105 -0.3085
H -0.0426 -2.5019 0.8547
C -0.3005 0.7825 0.6936

Vibrational wavenumbers, cm⁻¹: 56, 63, 124, 145, 155, 190, 257, 271, 370, 409, 458, 524, 575, 595, 638, 677, 710, 722, 768, 790, 854, 937, 961, 1016, 1028, 1057, 1077, 1082, 1144, 1182, 1203, 1231, 1247, 1270, 1288, 1317, 1371, 1400, 1426, 1440, 1498, 1531, 1837, 3033, 3053, 3065, 3104, 3162, 3173, 3796, 3848
Zero-point energy: 3.913 eV
Entropy at 298.15 K (vibrations below 60 cm^-1 counted as 60): 427.4 J/(mol K)
Rotational constants (GHz): 1.138, 0.853, 0.577